Calculated conformers of C=C[C@@H](CC(C)=O)O/C=C\N(C)C (isolated molecules, atoms numbered as in the SMILES, hydrogens last, ±0.004 eV)

conformer	shape	ΔE (eV)
1	C1-C2-C3-C4 119°; C2-C3-C4-C5 -176°; C3-C4-C5-C6 -134°; C2-C3-O8-C9 72°; C3-O8-C9-C10 144°	0.000
2	C1-C2-C3-C4 121°; C2-C3-C4-C5 174°; C3-C4-C5-C6 44°; C2-C3-O8-C9 75°; C3-O8-C9-C10 138°	0.015
3	C1-C2-C3-C4 -109°; C2-C3-C4-C5 -66°; C3-C4-C5-C6 169°; C2-C3-O8-C9 78°; C3-O8-C9-C10 163°	0.034
4	C1-C2-C3-C4 -131°; C2-C3-C4-C5 61°; C3-C4-C5-C6 98°; C2-C3-O8-C9 163°; C3-O8-C9-C10 150°	0.046
5	C1-C2-C3-C4 109°; C2-C3-C4-C5 -74°; C3-C4-C5-C6 160°; C2-C3-O8-C9 69°; C3-O8-C9-C10 158°	0.046